## Calculated geometry and vibrations (isolated molecules, Å, at the energy minimum)

### C=C/C=C(/CF)C(=O)c1ccccc1, C12H11FO

Harmonic vibrations (cm^-1): 32, 45, 67, 78, 112, 149, 182, 193, 267, 277, 330, 357, 410, 427, 443, 526, 567, 624, 643, 688, 701, 726, 752, 833, 867, 912, 937, 947, 956, 986, 1000, 1014, 1017, 1021, 1038, 1049, 1052, 1102, 1155, 1175, 1195, 1228, 1266, 1283, 1328, 1332, 1351, 1393, 1402, 1462, 1484, 1506, 1527, 1628, 1640, 1647, 1695, 1714, 3071, 3132, 3138, 3149, 3183, 3184, 3194, 3201, 3208, 3212, 3247
Zero-point energy: 123.9 kcal/mol
Entropy at 298.15 K (vibrations below 60 cm^-1 counted as 60): 477.8 J/(mol K)
Rotational constants (GHz): 0.863, 0.522, 0.417

25
C12H11FO
H 1.1367 -2.2649 -1.8025
H 1.0595 2.1872 3.3832
C 0.8213 -1.2439 -1.9628
H -0.3983 2.3868 -2.4844
C -2.2151 -1.2721 1.9073
H 1.0322 1.3033 -4.1837
C -0.4084 0.6837 -1.1822
H -0.7509 0.6309 2.9956
C -0.0520 1.3743 -2.3348
C 1.0300 0.8033 1.7890
C 1.5780 1.7776 2.5263
C 0.7496 0.7624 -3.2915
C 1.1865 -0.5478 -3.1049
H 1.8068 -1.0221 -3.8519
H -2.1578 -2.3548 2.0037
H 2.5500 2.1831 2.2898
C -0.3596 -1.4130 0.2104
C -0.2755 0.2456 2.0985
O -0.2587 -2.6259 0.2327
H -2.5017 -0.8199 2.8548
F -3.2192 -0.9930 0.9808
C 0.0293 -0.6267 -0.9917
C -0.9199 -0.7176 1.4166
H 1.5696 0.4085 0.9382
H -1.0327 1.1551 -0.4365

### c1cnc(OCc2ccn[nH]2)cn1, C8H8N4O

Harmonic vibrations (cm^-1): 40, 62, 88, 153, 198, 225, 320, 349, 433, 514, 546, 604, 616, 642, 654, 713, 764, 774, 811, 843, 854, 894, 936, 941, 979, 990, 1012, 1025, 1052, 1058, 1084, 1133, 1188, 1221, 1250, 1276, 1312, 1321, 1347, 1374, 1402, 1447, 1456, 1489, 1501, 1508, 1586, 1610, 1634, 3083, 3154, 3188, 3194, 3211, 3255, 3272, 3650
Zero-point energy: 101.8 kcal/mol
Entropy at 298.15 K (vibrations below 60 cm^-1 counted as 60): 420.4 J/(mol K)
Rotational constants (GHz): 2.003, 0.484, 0.428

21
C8H8N4O
H 0.3644 -1.8413 2.8589
N -0.7696 1.0091 -1.4189
C 0.7036 -1.9500 1.8380
N 1.1349 -0.9041 -0.2660
H -3.4385 2.6143 -1.7307
N -1.8677 1.3041 -2.1263
H 0.4255 2.3342 1.4174
H -0.1224 0.3059 -1.7306
H 1.3942 1.5053 0.1810
C -1.8201 2.4685 -0.1834
N 1.0820 -3.1396 1.4193
O 0.3411 0.3368 1.5243
C 1.4993 -3.2261 0.1421
C -0.6943 1.6727 -0.2425
C 0.7353 -0.8262 0.9867
C 1.5246 -2.1249 -0.6830
C -2.5098 2.1994 -1.3798
H -2.0922 3.1447 0.6070
H 1.8121 -4.1981 -0.2093
C 0.4400 1.5162 0.7046
H 1.8578 -2.2011 -1.7088

### CN(C)c1cc2ccc(CN)cc2o1, C11H14N2O

Harmonic vibrations (cm^-1): 38, 57, 76, 122, 152, 194, 222, 233, 248, 250, 307, 330, 360, 400, 422, 441, 498, 564, 578, 658, 664, 692, 740, 762, 772, 832, 838, 880, 886, 913, 928, 958, 972, 1010, 1085, 1094, 1127, 1133, 1147, 1157, 1171, 1180, 1217, 1249, 1283, 1295, 1329, 1370, 1387, 1396, 1401, 1447, 1468, 1476, 1496, 1497, 1505, 1510, 1524, 1525, 1630, 1656, 1666, 1670, 2985, 2990, 3051, 3097, 3098, 3106, 3143, 3167, 3167, 3186, 3196, 3273, 3486, 3568
Zero-point energy: 148.1 kcal/mol
Entropy at 298.15 K (vibrations below 60 cm^-1 counted as 60): 474.3 J/(mol K)
Rotational constants (GHz): 1.980, 0.339, 0.301

28
C11H14N2O
H -0.0383 -2.4936 -1.4814
H 2.0218 0.9823 -4.3052
H -1.4692 -2.5852 1.2560
H 1.7308 -2.3690 -3.0624
H -0.0682 2.2120 1.2862
N 1.4200 -0.3250 -2.8094
C -0.4276 -1.0193 0.1932
C -1.3849 1.4734 3.5763
H 0.3976 -1.7192 -4.0399
C 0.6949 -0.4486 -1.6510
C -1.1521 -1.5519 1.2594
C -1.4676 -0.7198 2.3275
H -2.0332 -1.1194 3.1602
C -1.0854 0.6287 2.3635
H 0.5270 1.9041 4.1353
H 0.2653 0.9605 -4.0428
H -1.6045 2.4962 3.2686
C -0.0586 0.3274 0.2511
H 2.0832 -1.3651 -4.4720
C 0.0647 -1.5066 -1.0698
H 1.3361 1.7618 -2.8756
O 0.6319 0.6801 -0.8794
N -0.3087 1.5329 4.5708
H -2.2761 1.0923 4.0747
H -0.0710 0.5919 4.8604
C 1.2432 0.9170 -3.5490
C 1.3978 -1.5105 -3.6409
C -0.3686 1.1725 1.2957

### CC(=O)Cc1cccc(/C=C\[S@@](C)=O)c1, C12H14O2S

Harmonic vibrations (cm^-1): 33, 42, 47, 64, 71, 102, 138, 150, 197, 230, 247, 260, 281, 335, 354, 398, 426, 456, 481, 494, 541, 566, 624, 641, 709, 715, 731, 740, 774, 810, 831, 882, 929, 952, 957, 958, 980, 986, 998, 1015, 1033, 1043, 1088, 1112, 1164, 1170, 1191, 1206, 1254, 1263, 1309, 1330, 1333, 1358, 1381, 1399, 1456, 1470, 1473, 1474, 1475, 1489, 1522, 1622, 1650, 1654, 1770, 3040, 3044, 3051, 3109, 3125, 3142, 3150, 3160, 3162, 3170, 3172, 3176, 3183, 3203
Zero-point energy: 145.4 kcal/mol
Entropy at 298.15 K (vibrations below 60 cm^-1 counted as 60): 528.2 J/(mol K)
Rotational constants (GHz): 0.714, 0.407, 0.284

29
C12H14O2S
H 4.5863 -0.1968 -0.9287
C 1.9967 -0.3966 -1.9111
H -1.3534 2.4762 0.9981
H 4.3970 -0.6692 0.7802
H 0.0374 -0.3272 2.0815
H -1.4210 -2.1134 -2.6260
H -3.7469 -0.3049 0.4843
O -2.2771 0.9839 3.5093
H 3.9613 -1.8292 -0.5053
H 0.1609 0.3751 3.7095
C 0.7521 -0.5596 -2.3810
C -0.0823 0.5823 2.6722
C -1.9671 1.6035 1.2300
H 2.8535 -0.4387 -2.5728
C -2.8394 -0.3458 -0.1036
C -2.6966 -1.3067 -1.0997
C -1.5101 1.0499 2.5748
H 0.1138 1.2602 -0.4743
C -0.4924 -0.4640 -1.6060
H 0.6044 1.3186 2.2526
C -1.5331 -1.3633 -1.8543
H -3.4946 -2.0113 -1.2866
O 2.4721 1.3440 0.0536
C 3.9953 -0.7783 -0.2236
H 0.6446 -0.7919 -3.4357
C -0.6621 0.5204 -0.6299
S 2.3288 -0.1179 -0.1838
H -3.0019 1.9187 1.3437
C -1.8261 0.5818 0.1326

### NNc1ccc2c[nH]nc2n1, C6H7N5

Harmonic vibrations (cm^-1): 110, 160, 202, 208, 230, 383, 390, 444, 494, 522, 578, 588, 637, 660, 693, 757, 763, 804, 821, 871, 949, 977, 986, 1034, 1074, 1144, 1186, 1200, 1286, 1298, 1333, 1368, 1400, 1435, 1472, 1496, 1507, 1568, 1615, 1679, 1713, 3186, 3203, 3269, 3454, 3536, 3616, 3678
Zero-point energy: 88.6 kcal/mol
Entropy at 298.15 K (vibrations below 60 cm^-1 counted as 60): 379.1 J/(mol K)
Rotational constants (GHz): 2.747, 0.819, 0.633

18
C6H7N5
C 1.1003 0.0282 -0.0018
N 0.2644 -0.9125 -0.5204
C -1.5535 0.5419 0.2211
H -2.8108 -1.5529 -0.4938
C 1.8478 1.8665 1.0040
H 2.0468 2.7956 1.5072
H -0.6519 -3.0193 -0.8025
H -2.6270 0.6661 0.2533
C -1.0095 -0.6372 -0.4082
N -1.9186 -1.5200 -0.9563
H -1.1034 2.3676 1.2223
C 0.6731 1.2273 0.6374
C -0.7185 1.4762 0.7474
H 3.8235 1.2125 0.6861
H -1.1523 -2.7213 -2.3024
N -1.4818 -2.8020 -1.3484
N 2.4337 -0.0722 -0.0304
N 2.8378 1.0555 0.5855

### O=S(=O)(c1ccno1)[C@@H]1C[C@@H]2NNC[C@@H]21, C8H11N3O3S

Harmonic vibrations (cm^-1): 37, 43, 70, 86, 151, 170, 224, 241, 283, 325, 344, 381, 432, 461, 530, 590, 631, 636, 670, 706, 740, 762, 833, 843, 849, 869, 906, 914, 916, 931, 931, 965, 977, 982, 1015, 1034, 1062, 1085, 1093, 1105, 1153, 1162, 1190, 1196, 1215, 1235, 1240, 1260, 1279, 1294, 1327, 1350, 1356, 1363, 1385, 1436, 1479, 1483, 1504, 1527, 1604, 3051, 3079, 3099, 3117, 3127, 3133, 3148, 3258, 3295, 3504, 3522
Zero-point energy: 127.5 kcal/mol
Entropy at 298.15 K (vibrations below 60 cm^-1 counted as 60): 468.9 J/(mol K)
Rotational constants (GHz): 1.314, 0.363, 0.344

26
C8H11N3O3S
H 0.2098 1.6022 -3.6260
H -2.2378 1.4013 -1.1428
H -1.2184 -0.0571 -3.0229
H -0.0358 2.7915 -0.1152
S 0.0423 0.4161 1.3441
H -1.7496 -0.5135 0.2365
C -0.0811 -0.7437 -1.2245
C -1.1798 1.1613 -1.0945
C -0.5516 0.3126 -2.2489
H -0.8200 3.1934 -1.6449
N -0.5263 -2.9959 3.1051
O -0.9017 -1.7948 2.5115
C 0.7808 -3.0220 3.0584
C -0.2931 2.4086 -1.0997
C 0.2123 -1.1528 2.1281
H 1.5726 1.6066 -1.2138
N 0.5431 1.0836 -2.8225
H 2.3437 -1.5995 2.2449
O 1.3823 0.8058 1.0101
H 0.9988 -0.7137 -1.0887
H -0.4005 -1.7666 -1.4026
C -0.8551 -0.0018 -0.1158
C 1.3212 -1.8665 2.4341
H 1.2956 -3.8722 3.4727
O -0.7761 1.2539 2.1620
N 0.9242 2.0631 -1.8447